# Conformers (calculated, isolated molecules, atoms numbered as in the SMILES, hydrogens last, from a machine-learned potential, ±0.1 kcal/mol)

## CP(C)c1nncc(S)c1NC(=O)[C@@H]1SCCc2nncnc21

{"conformer": "1", "shape": "C1-P2-C4-N5 107°; C7-C8-S9-H31 -138°; C8-C10-N11-C12 -60°; C10-N11-C12-O13 4°; N11-C12-C14-S15 -170°; hydrogen bond N11-H···N22 2.18 Å", "delta_e_kcal_per_mol": 0.00}
{"conformer": "2", "shape": "C1-P2-C4-N5 -2°; C7-C8-S9-H31 -141°; C8-C10-N11-C12 -58°; C10-N11-C12-O13 8°; N11-C12-C14-S15 -97°", "delta_e_kcal_per_mol": 0.92}
{"conformer": "3", "shape": "C1-P2-C4-N5 103°; C7-C8-S9-H31 -147°; C8-C10-N11-C12 -60°; C10-N11-C12-O13 4°; N11-C12-C14-S15 53°", "delta_e_kcal_per_mol": 3.14}
{"conformer": "4", "shape": "C1-P2-C4-N5 0°; C7-C8-S9-H31 178°; C8-C10-N11-C12 -66°; C10-N11-C12-O13 5°; N11-C12-C14-S15 43°", "delta_e_kcal_per_mol": 3.52}
{"conformer": "5", "shape": "C1-P2-C4-N5 -108°; C7-C8-S9-H31 137°; C8-C10-N11-C12 56°; C10-N11-C12-O13 0°; N11-C12-C14-S15 86°; hydrogen bond N11-H···N22 2.01 Å", "delta_e_kcal_per_mol": 4.91}

## CP(C)c1nncc2c1C[C@@H](SC(=O)NC1CCCCC1)NC2

{"conformer": "1", "shape": "C1-P2-C4-N5 -5°; C10-C11-S12-C13 -172°; C11-S12-C13-O14 -6°; S12-C13-N15-C16 175°; C13-N15-C16-C17 155°; N15 on C16 equatorial; hydrogen bond N22-H···O14 2.21 Å", "delta_e_kcal_per_mol": 0.00}
{"conformer": "2", "shape": "C1-P2-C4-N5 96°; C10-C11-S12-C13 -175°; C11-S12-C13-O14 167°; S12-C13-N15-C16 -174°; C13-N15-C16-C17 76°; N15 on C16 axial; hydrogen bond N15-H···N22 1.96 Å", "delta_e_kcal_per_mol": 4.66}
{"conformer": "3", "shape": "C1-P2-C4-N5 -4°; C10-C11-S12-C13 -172°; C11-S12-C13-O14 -3°; S12-C13-N15-C16 -176°; C13-N15-C16-C17 -156°; hydrogen bond N22-H···O14 2.23 Å", "delta_e_kcal_per_mol": 5.87}

## CP(C)c1nnccc1C#Cc1c(S)coc1C=O

{"conformer": "1", "shape": "C1-P2-C4-N5 4°; C12-C13-S14-H28 -20°; O16-C17-C18-O19 180°", "delta_e_kcal_per_mol": 0.00}
{"conformer": "2", "shape": "C1-P2-C4-N5 52°; C12-C13-S14-H28 0°; O16-C17-C18-O19 -180°", "delta_e_kcal_per_mol": 0.90}
{"conformer": "3", "shape": "C1-P2-C4-N5 44°; C12-C13-S14-H28 -4°; O16-C17-C18-O19 0°", "delta_e_kcal_per_mol": 1.70}
{"conformer": "4", "shape": "C1-P2-C4-N5 -6°; C12-C13-S14-H28 67°; O16-C17-C18-O19 2°", "delta_e_kcal_per_mol": 1.78}

## CP(C)c1nnccc1C(F)(F)F

{"conformer": "1", "shape": "C1-P2-C4-N5 73°; C8-C9-C10-F11 115°", "delta_e_kcal_per_mol": 0.00}
{"conformer": "2", "shape": "C1-P2-C4-N5 19°; C8-C9-C10-F11 146°", "delta_e_kcal_per_mol": 0.77}